Conformers (calculated, gas phase, atoms numbered as in the SMILES, hydrogens last, ±0.1 kcal/mol)

C=C(C)[C@@H]1CC[C@@H]1OC:

{"conformer": "1", "shape": "C1-C2-C4-C5 -134°; C6-C7-O8-C9 178°", "delta_e_kcal_per_mol": 0.00}
{"conformer": "2", "shape": "C1-C2-C4-C5 2°; C6-C7-O8-C9 69°", "delta_e_kcal_per_mol": 0.44}
{"conformer": "3", "shape": "C1-C2-C4-C5 -143°; C6-C7-O8-C9 174°", "delta_e_kcal_per_mol": 1.49}

C=C(C)[C@@H]1CC[C@H]1OC:

{"conformer": "1", "shape": "C1-C2-C4-C5 -11°; C6-C7-O8-C9 -73°", "delta_e_kcal_per_mol": 0.00}
{"conformer": "2", "shape": "C1-C2-C4-C5 120°; C6-C7-O8-C9 -71°", "delta_e_kcal_per_mol": 0.63}
{"conformer": "3", "shape": "C1-C2-C4-C5 112°; C6-C7-O8-C9 178°", "delta_e_kcal_per_mol": 0.71}
{"conformer": "4", "shape": "C1-C2-C4-C5 54°; C6-C7-O8-C9 177°", "delta_e_kcal_per_mol": 1.59}

C=CCCO[N+](=O)[O-]:

{"conformer": "1", "shape": "C1-C2-C3-C4 -117°; C2-C3-C4-O5 -65°; C3-C4-O5-N6 178°; C4-O5-N6-O7 0°", "delta_e_kcal_per_mol": 0.00}
{"conformer": "2", "shape": "C1-C2-C3-C4 -117°; C2-C3-C4-O5 -178°; C3-C4-O5-N6 180°; C4-O5-N6-O7 -1°", "delta_e_kcal_per_mol": 0.02}
{"conformer": "3", "shape": "C1-C2-C3-C4 -114°; C2-C3-C4-O5 179°; C3-C4-O5-N6 80°; C4-O5-N6-O7 4°", "delta_e_kcal_per_mol": 0.07}
{"conformer": "4", "shape": "C1-C2-C3-C4 -115°; C2-C3-C4-O5 -174°; C3-C4-O5-N6 -80°; C4-O5-N6-O7 -3°", "delta_e_kcal_per_mol": 0.14}
{"conformer": "5", "shape": "C1-C2-C3-C4 120°; C2-C3-C4-O5 -67°; C3-C4-O5-N6 178°; C4-O5-N6-O7 -1°", "delta_e_kcal_per_mol": 0.29}

15
C=CCCO[N+](=O)[O-] conformer 1, 0.00 kcal/mol
C 1.1375 -1.6652 -1.7371
C 0.2847 -1.2818 -0.7893
C -0.5809 -0.0639 -0.8948
C -0.2794 0.9706 0.1720
O -0.6247 0.3422 1.4233
N -0.3746 1.1532 2.5353
O 0.0800 2.2518 2.3317
O -0.6594 0.6255 3.5725
H 1.2432 -1.1051 -2.6573
H 1.7484 -2.5482 -1.6211
H 0.1979 -1.8615 0.1217
H -0.4314 0.4134 -1.8643
H -1.6350 -0.3384 -0.8233
H 0.7747 1.2392 0.1839
H -0.8809 1.8683 0.0467

15
C=CCCO[N+](=O)[O-] conformer 2, 0.02 kcal/mol
C 1.6265 -1.0393 -2.0248
C 0.4294 -0.6049 -1.6365
C 0.2197 0.5138 -0.6629
C -0.4781 0.0007 0.5812
O -0.6601 1.1569 1.4214
N -1.3079 0.8652 2.6276
O -1.6499 -0.2770 2.8133
O -1.4383 1.8248 3.3328
H 2.5348 -0.5828 -1.6546
H 1.7286 -1.8554 -2.7250
H -0.4622 -1.0838 -2.0271
H -0.3961 1.2962 -1.1103
H 1.1759 0.9584 -0.3887
H -1.4485 -0.4352 0.3494
H 0.1263 -0.7377 1.1042

15
C=CCCO[N+](=O)[O-] conformer 3, 0.07 kcal/mol
C -1.1055 -1.1498 -2.2347
C -1.1087 -0.3319 -1.1840
C 0.1285 0.1746 -0.5091
C 0.2124 -0.3729 0.9046
O 1.4037 0.0620 1.5889
N 1.3210 1.3642 2.1001
O 0.2720 1.9499 1.9862
O 2.3429 1.7278 2.6074
H -2.0259 -1.4966 -2.6807
H -0.1780 -1.4867 -2.6792
H -2.0556 -0.0108 -0.7632
H 1.0149 -0.1300 -1.0653
H 0.1095 1.2642 -0.4644
H 0.3304 -1.4538 0.8979
H -0.6618 -0.1101 1.4953

15
C=CCCO[N+](=O)[O-] conformer 4, 0.14 kcal/mol
C 0.9807 -1.2983 -2.0200
C 0.7509 -0.0704 -1.5591
C 0.6396 0.2706 -0.1048
C -0.7633 0.7557 0.2135
O -0.8823 1.2324 1.5684
N -1.0298 0.2091 2.5156
O -1.1061 -0.9257 2.1132
O -1.0687 0.6213 3.6392
H 1.1183 -2.1317 -1.3436
H 1.0442 -1.4997 -3.0792
H 0.6191 0.7449 -2.2627
H 1.3424 1.0651 0.1532
H 0.8751 -0.6029 0.5012
H -1.0124 1.6434 -0.3642
H -1.5080 -0.0136 0.0293

CC#CC/C(=N/CC1CCC1)OC:

{"conformer": "1", "shape": "C3-C4-C5-N6 109°; C5-N6-C7-C8 178°; N6-C7-C8-C9 -53°; C4-C5-O12-C13 -11°", "delta_e_kcal_per_mol": 0.00}
{"conformer": "2", "shape": "C3-C4-C5-N6 109°; C5-N6-C7-C8 97°; N6-C7-C8-C9 -55°; C4-C5-O12-C13 -15°", "delta_e_kcal_per_mol": 0.15}
{"conformer": "3", "shape": "C3-C4-C5-N6 110°; C5-N6-C7-C8 176°; N6-C7-C8-C9 -173°; C4-C5-O12-C13 -11°", "delta_e_kcal_per_mol": 0.38}
{"conformer": "4", "shape": "C3-C4-C5-N6 110°; C5-N6-C7-C8 179°; N6-C7-C8-C9 68°; C4-C5-O12-C13 -12°", "delta_e_kcal_per_mol": 0.39}
{"conformer": "5", "shape": "C3-C4-C5-N6 -111°; C5-N6-C7-C8 -84°; N6-C7-C8-C9 -63°; C4-C5-O12-C13 18°", "delta_e_kcal_per_mol": 0.46}